Heats of reaction (computed, isolated molecules, 298.15 K, ±3 kJ/mol):

reaction,type,ΔH (kJ/mol),Gibbs energy of reaction (kJ/mol),log10 K
CP(C)C1CCCCO1 + ClCl → CP(C)C1(Cl)CCCCO1 + Cl,chlorination of a saturated carbon,-143.7,-139.5,24.4
CP(C)C1CCCN1 + ClCl → CP(C)C1NCCC1Cl + Cl,chlorination of a saturated carbon,-130.0,-128.0,22.4
CP(C)C1CCCNC1 + ClCl → CP(C)C1CCCNC1Cl + Cl,chlorination of a saturated carbon,-131.6,-130.1,22.8
CP(C)C1CCCOC1 + ClCl → CP(C)C1CCCOC1Cl + Cl,chlorination of a saturated carbon,-140.1,-135.6,23.8